Distorted molecules, calculated positions (Å), displacements from the relaxed shape (Å), forces (kJ/mol/Å, ±0.9) and work on the way back, half of force times distance (kJ/mol). Atoms in the order of the SMILES, hydrogens last

C=C[C@H](N[Si](C)(C)C)C(=O)O

26
positions, displacements, forces, work
C 2.781 -0.227 0.912 -0.023 0.009 -0.001 181.5 -7.2 10.1 2.1
C 1.901 -1.125 1.326 -0.003 -0.001 -0.004 -9.7 -42.2 12.4 0.0
C 0.426 -1.018 1.136 0.008 -0.018 0.005 -68.4 77.3 -58.7 1.1
N -0.072 0.333 0.718 -0.023 0.022 0.004 70.0 -120.5 67.8 2.0
Si -0.610 0.568 -0.898 0.035 -0.027 0.006 -147.2 86.9 -36.6 3.9
C -2.199 -0.427 -1.126 0.002 -0.022 -0.021 -54.8 229.1 76.1 3.4
C -0.968 2.415 -1.011 0.005 -0.008 -0.002 24.9 -76.6 90.3 -0.3
C 0.584 0.073 -2.197 -0.008 0.002 0.001 92.6 53.2 -38.1 0.3
C -0.303 -1.504 2.394 0.003 -0.018 -0.008 -47.6 332.3 -177.2 2.4
O 0.001 -2.456 2.970 0.015 0.047 0.002 114.8 -379.7 201.8 7.9
O -1.284 -0.710 2.781 0.022 -0.016 -0.011 -82.4 108.7 -30.2 1.6
H 2.526 0.663 0.348 0.002 0.006 -0.022 -3.2 -7.4 14.1 0.2
H 3.876 -0.407 1.116 0.020 -0.016 0.017 -132.9 31.3 -30.5 1.8
H 2.228 -2.032 1.835 0.015 -0.017 -0.025 -8.9 29.6 -6.9 0.2
H 0.114 -1.746 0.372 -0.011 -0.009 -0.002 9.9 8.8 0.9 0.1
H 0.535 1.053 1.085 0.013 0.007 -0.025 2.1 6.0 7.7 0.1
H -2.007 -1.436 -0.986 0.008 0.036 -0.013 26.4 -202.7 18.6 3.7
H -2.987 -0.128 -0.374 -0.025 -0.021 0.008 79.9 -21.8 -77.5 1.1
H -2.599 -0.280 -2.125 0.018 -0.009 -0.019 -6.9 0.1 -10.0 0.0
H -0.069 2.988 -0.869 -0.015 -0.010 0.011 49.6 27.7 6.6 0.5
H -1.378 2.702 -1.937 0.008 0.018 0.046 -42.2 19.9 -126.7 2.9
H -1.676 2.745 -0.263 0.008 0.001 -0.015 -15.1 -6.9 31.5 0.3
H 1.529 0.670 -2.138 0.025 0.003 0.007 -70.2 -40.4 -11.0 1.0
H 0.860 -0.964 -2.068 -0.015 0.013 0.006 13.2 -38.2 -9.5 0.4
H 0.153 0.199 -3.201 -0.024 0.015 -0.001 14.8 -4.3 28.2 0.2
H -1.302 0.040 2.126 -0.002 -0.001 -0.021 9.9 -63.3 46.6 0.5

Sum of the work: 37.2 kJ/mol. Energy above the relaxed shape: 36.9 kJ/mol

C[S@](=O)/C=C/[Si](C)(C)C

23
positions, displacements, forces, work
C 1.487 -2.956 1.976 0.030 -0.005 -0.058 -267.6 74.2 454.5 17.4
S 1.659 -1.177 2.452 -0.011 0.036 -0.002 199.2 -176.4 -97.2 4.2
O 0.640 -0.906 3.428 0.023 -0.031 -0.010 -160.2 47.3 150.0 3.3
C 1.090 -0.642 0.900 -0.045 -0.054 0.028 754.2 -414.5 -143.2 7.8
C 0.097 0.053 0.789 0.041 -0.138 -0.007 -736.7 619.2 -151.0 57.3
Si -0.563 1.036 -0.765 0.019 0.087 0.021 -25.6 -322.5 11.7 14.1
C -0.539 2.847 -0.606 0.063 0.042 -0.012 -769.8 -322.8 -139.4 30.2
C -2.322 0.278 -1.110 -0.008 -0.046 -0.022 -13.3 374.4 178.3 10.5
C 0.491 0.449 -2.192 -0.047 -0.006 0.003 149.5 -48.5 -48.2 3.4
H 1.738 -3.580 2.871 -0.004 -0.054 -0.040 -5.7 65.8 -63.6 0.5
H 2.082 -3.205 1.223 -0.021 -0.004 0.028 223.6 -88.1 -327.7 6.8
H 0.403 -3.079 1.811 -0.007 0.035 0.021 50.2 -2.1 -29.1 0.5
H 1.794 -0.826 0.039 0.016 0.018 0.004 -53.8 -12.2 95.8 0.3
H -0.422 0.269 1.708 0.037 -0.087 -0.035 -44.4 -0.8 44.9 1.6
H -1.063 3.208 -1.480 -0.069 -0.077 0.013 51.9 50.6 -47.3 4.0
H -1.212 3.120 0.184 0.019 0.015 -0.061 -54.1 1.7 63.1 2.4
H 0.274 3.215 -0.354 -0.126 0.022 0.060 745.9 347.7 141.8 38.9
H -2.365 -0.742 -1.220 -0.039 0.015 0.007 22.3 -230.5 -24.8 2.3
H -2.745 0.761 -1.983 -0.003 -0.022 -0.003 -8.0 0.9 -33.3 -0.1
H -3.029 0.566 -0.260 -0.062 0.006 -0.014 84.6 -40.5 -89.9 2.1
H 1.563 0.765 -2.157 0.005 -0.043 -0.119 -58.9 -17.7 44.4 2.4
H 0.217 0.854 -3.158 0.037 -0.028 -0.025 -56.5 10.8 -20.9 0.9
H 0.534 -0.663 -2.328 -0.037 -0.034 -0.011 -26.8 84.1 30.9 1.1

Sum of the work: 212.1 kJ/mol. Energy above the relaxed shape: 197.9 kJ/mol

C=C/C=C/C=C/C=C\Oc1ccccc1

29
positions, displacements, forces, work
C -6.636 0.409 -2.216 0.025 0.043 -0.083 -173.7 -167.7 -104.8 1.4
C -5.392 0.657 -1.991 0.013 -0.012 -0.217 264.4 507.1 243.9 27.8
C -4.511 -0.117 -1.247 -0.037 0.168 -0.034 177.8 -813.0 81.4 73.0
C -3.160 -0.120 -1.016 0.052 -0.148 -0.164 64.2 480.4 193.5 49.7
C -2.183 -0.943 -0.200 0.094 -0.032 0.087 -1436.4 -113.0 -562.8 90.2
C -1.051 -0.823 0.093 -0.026 -0.245 0.003 1165.0 997.0 133.3 137.1
C -0.039 -1.475 0.651 0.049 0.042 -0.006 124.6 -644.7 159.0 11.0
C 1.198 -1.112 1.094 0.054 0.083 0.017 -429.5 -246.9 -78.2 22.5
O 1.463 0.150 1.217 -0.112 0.050 0.151 315.9 130.7 -105.1 22.4
C 2.937 0.398 0.937 0.008 0.081 -0.046 -646.4 21.8 263.6 7.8
C 3.685 -0.421 0.292 -0.107 0.136 -0.043 630.8 -493.3 -204.7 62.9
C 5.268 -0.248 0.327 0.120 -0.001 0.054 -1098.0 -554.4 -162.7 70.0
C 5.494 0.831 0.795 -0.139 -0.093 -0.045 804.0 1424.2 449.4 132.2
C 4.737 1.884 1.461 -0.015 0.088 -0.012 -801.6 -1093.5 -276.2 40.4
C 3.206 1.433 1.731 -0.194 -0.063 0.181 831.7 527.5 -94.3 105.8
H -6.875 -0.644 -2.210 0.172 -0.005 -0.191 -82.5 2.7 4.8 7.6
H -7.285 1.186 -2.522 0.037 0.075 0.025 -73.4 21.7 -32.5 1.0
H -5.099 1.744 -1.809 -0.054 0.061 0.092 -30.0 -90.3 -117.3 7.3
H -4.889 -1.259 -1.037 -0.063 0.045 0.043 17.4 233.3 -47.6 -3.7
H -2.888 0.970 -0.967 -0.022 -0.079 0.018 75.1 -58.8 -84.7 -0.7
H -2.649 -1.842 -0.230 -0.033 0.093 -0.069 -104.5 -342.6 92.2 17.4
H -0.577 0.229 -0.042 0.114 -0.216 -0.012 -125.2 -60.4 -35.1 0.4
H -0.491 -2.545 0.648 -0.102 0.004 -0.120 215.7 64.1 80.7 15.7
H 1.713 -1.940 1.511 -0.120 -0.024 0.017 141.1 -3.3 48.0 8.0
H 3.502 -1.453 -0.058 0.090 0.001 0.075 -96.1 102.0 1.2 4.2
H 5.802 -0.828 -0.216 -0.019 0.095 0.018 331.8 -365.8 -295.7 23.2
H 6.758 1.293 0.577 0.072 0.132 -0.206 -332.2 -135.2 89.3 30.1
H 5.158 2.631 1.800 0.038 -0.081 -0.116 366.5 706.7 318.7 40.1
H 2.634 2.256 2.091 -0.066 0.100 0.049 -96.9 -36.3 43.0 -2.4

Sum of the work: 1002.3 kJ/mol. Energy above the relaxed shape: 1041.3 kJ/mol